Computed conformers (isolated molecules, atoms numbered as in the SMILES, hydrogens last, machine-learned potential, ±0.1 kcal/mol):

**CCO[C@@H]1C[C@H]2[C@@H]1C[C@@H]2OC(=O)N1CCCCC1**

conformer: shape | energy above the lowest (kcal/mol)
1: C1-C2-O3-C4 -179°; C2-O3-C4-C5 173°; C8-C9-O10-C11 -177°; C9-O10-C11-O12 -1°; O10-C11-N13-C14 -177° | 0.00
2: C1-C2-O3-C4 179°; C2-O3-C4-C5 -73°; C8-C9-O10-C11 -177°; C9-O10-C11-O12 -2°; O10-C11-N13-C14 168° | 0.31
3: C1-C2-O3-C4 -75°; C2-O3-C4-C5 -170°; C8-C9-O10-C11 -177°; C9-O10-C11-O12 -2°; O10-C11-N13-C14 -10° | 1.23
4: C1-C2-O3-C4 74°; C2-O3-C4-C5 171°; C8-C9-O10-C11 -176°; C9-O10-C11-O12 -2°; O10-C11-N13-C14 -1° | 1.28

**C=C/C=C/[C@@H](C=O)S(C)(=O)=O**

1: C1-C2-C3-C4 -179°; C3-C4-C5-C6 161°; C4-C5-C6-O7 24°; C4-C5-S8-C9 -52° | 0.00
2: C1-C2-C3-C4 179°; C3-C4-C5-C6 127°; C4-C5-C6-O7 -146°; C4-C5-S8-C9 173° | 0.88
3: C1-C2-C3-C4 180°; C3-C4-C5-C6 -10°; C4-C5-C6-O7 46°; C4-C5-S8-C9 -61° | 1.18
4: C1-C2-C3-C4 180°; C3-C4-C5-C6 118°; C4-C5-C6-O7 -111°; C4-C5-S8-C9 66° | 1.59

**NCC(=O)NCCc1ccccc1**

1: H14-N1-C2-C3 78°; N1-C2-C3-O4 -161°; C2-C3-N5-C6 -170°; C3-N5-C6-C7 64°; N5-C6-C7-C8 50°; hydrogen bond N5-H···N1 2.15 Å | 0.00
2: H14-N1-C2-C3 157°; N1-C2-C3-O4 169°; C2-C3-N5-C6 -173°; C3-N5-C6-C7 77°; N5-C6-C7-C8 60° | 0.44
3: H14-N1-C2-C3 155°; N1-C2-C3-O4 169°; C2-C3-N5-C6 -176°; C3-N5-C6-C7 79°; N5-C6-C7-C8 -176° | 0.88
4: H14-N1-C2-C3 -49°; N1-C2-C3-O4 8°; C2-C3-N5-C6 -170°; C3-N5-C6-C7 73°; N5-C6-C7-C8 56° | 2.00

**NC[C@@H]1N[C@](F)(CCO)[C@H](N)CN1CSc1ccc(Br)cc1**

1: H23-N1-C2-C3 62°; N1-C2-C3-N4 64°; N4-C5-C7-C8 -177°; C5-C7-C8-O9 -175°; C7-C8-O9-H33 68°; C2 on C3 equatorial; F6 on C5 axial; C7 on C5 equatorial; N11 on C10 axial; C14 on N13 equatorial | 0.00
2: H23-N1-C2-C3 88°; N1-C2-C3-N4 -50°; N4-C5-C7-C8 63°; C5-C7-C8-O9 -70°; C7-C8-O9-H33 -64°; C2 on C3 equatorial; F6 on C5 axial; C7 on C5 equatorial; N11 on C10 axial; C14 on N13 equatorial; hydrogen bond N4-H···O9 2.17 Å | 3.68
3: H23-N1-C2-C3 52°; N1-C2-C3-N4 61°; N4-C5-C7-C8 -64°; C5-C7-C8-O9 173°; C7-C8-O9-H33 174° | 4.59
4: H23-N1-C2-C3 -72°; N1-C2-C3-N4 -61°; N4-C5-C7-C8 -55°; C5-C7-C8-O9 168°; C7-C8-O9-H33 173°; C2 on C3 equatorial; F6 on C5 axial; C7 on C5 equatorial; N11 on C10 axial; C14 on N13 equatorial | 5.72
5: H23-N1-C2-C3 82°; N1-C2-C3-N4 -157°; N4-C5-C7-C8 -164°; C5-C7-C8-O9 -58°; C7-C8-O9-H33 -175°; C2 on C3 equatorial; F6 on C5 axial; C7 on C5 equatorial; N11 on C10 axial; C14 on N13 equatorial | 5.84

**Fc1ncc2nccc(S[C@@]34CCC[C@@H]3CSCS4)c2n1**

1: C8-C9-S10-C11 90°; C9-S10-C11-C12 57°; S10 on C11 axial; C12 on C11 equatorial; C14 on C15 axial | 0.00
2: C8-C9-S10-C11 98°; C9-S10-C11-C12 -58°; S10 on C11 axial; C12 on C11 equatorial; C14 on C15 axial | 0.28
3: C8-C9-S10-C11 -126°; C9-S10-C11-C12 -96°; S10 on C11 axial; C12 on C11 equatorial; C14 on C15 axial | 0.69
4: C8-C9-S10-C11 -99°; C9-S10-C11-C12 -70°; S10 on C11 axial; C12 on C11 equatorial; C14 on C15 axial | 1.71